# Vibrations (calculated, gas phase, harmonic)

## COC(=O)[C@H]1C[C@H](CCCc2ccccc2CCO)[C@@H]2CC[C@@H]21, C20H28O3

Vibrational wavenumbers, cm⁻¹: 11, 23, 30, 37, 55, 70, 80, 87, 94, 113, 126, 158, 160, 188, 201, 213, 246, 265, 294, 312, 334, 355, 367, 372, 395, 407, 443, 448, 482, 494, 553, 567, 591, 609, 642, 681, 717, 738, 743, 761, 772, 782, 796, 822, 846, 864, 874, 881, 886, 900, 904, 949, 955, 962, 973, 979, 983, 993, 1004, 1024, 1036, 1037, 1054, 1068, 1082, 1091, 1093, 1110, 1126, 1140, 1152, 1176, 1176, 1185, 1189, 1193, 1202, 1208, 1213, 1221, 1231, 1235, 1239, 1245, 1250, 1260, 1275, 1289, 1295, 1307, 1326, 1330, 1333, 1337, 1349, 1364, 1374, 1383, 1389, 1393, 1399, 1419, 1424, 1478, 1479, 1482, 1484, 1486, 1490, 1496, 1497, 1504, 1509, 1513, 1515, 1530, 1624, 1651, 1778, 3012, 3019, 3030, 3034, 3042, 3048, 3055, 3058, 3064, 3069, 3073, 3074, 3081, 3089, 3092, 3099, 3102, 3109, 3111, 3129, 3130, 3145, 3161, 3169, 3178, 3187, 3203, 3805
Zero-point energy: 1176 kJ/mol
Entropy at 298.15 K (vibrations below 60 cm^-1 counted as 60): 659.8 J/(mol K)
Rotational constants (GHz): 0.422, 0.134, 0.124

## O=C(Oc1ccncc1)C1NCCN1, C9H11N3O2

Vibrational wavenumbers, cm⁻¹: 25, 36, 61, 77, 111, 180, 257, 281, 302, 329, 392, 409, 529, 571, 615, 667, 683, 723, 737, 749, 815, 840, 861, 864, 876, 914, 939, 943, 974, 1001, 1002, 1010, 1020, 1079, 1095, 1098, 1127, 1158, 1199, 1229, 1242, 1256, 1262, 1265, 1315, 1356, 1358, 1365, 1385, 1444, 1454, 1507, 1513, 1517, 1530, 1630, 1638, 1819, 3042, 3054, 3075, 3120, 3127, 3179, 3182, 3218, 3225, 3506, 3555
Zero-point energy: 532 kJ/mol
Entropy at 298.15 K (vibrations below 60 cm^-1 counted as 60): 457.5 J/(mol K)
Rotational constants (GHz): 2.335, 0.325, 0.314